**Reaction thermochemistry, computed (isolated molecules, 298.15 K, ±0.7 kcal/mol)**

reaction: ΔH (kcal/mol) | Gibbs energy of reaction (kcal/mol)
C=Cc1ccc(C(N)=O)cn1 + chlorine, ClCl → C=Cc1cc(Cl)c(C(N)=O)cn1 + hydrogen chloride, Cl: -26.7 | -26.1
C=Cc1ccc(C(N)=O)cn1 + water, O → NC(=O)c1ccc(CCO)nc1: -9.0 | 2.5
C=Cc1ccc(C(N)=O)cn1 + hydrogen bromide, Br → CC(Br)c1ccc(C(N)=O)cn1: -15.8 | -5.0
C=Cc1ccc(C(N)=O)cn1 + water, O → CC(O)c1ccc(C(N)=O)cn1: -11.2 | 0.1